## Calculated conformers (gas phase, atoms numbered as in the SMILES, hydrogens last, machine-learned potential, ±0.1 kcal/mol)

### CC(=O)c1c(C(C)C)ccc2c1CCCC2

conformer	shape	relative energy (kcal/mol)
1	C1-C2-C4-C5 92°; C4-C5-C6-C7 -149°	0.00
2	C1-C2-C4-C5 -112°; C4-C5-C6-C7 78°	1.29
3	C1-C2-C4-C5 98°; C4-C5-C6-C7 -141°	2.14
4	C1-C2-C4-C5 -108°; C4-C5-C6-C7 48°	2.24
5	C1-C2-C4-C5 86°; C4-C5-C6-C7 -98°	3.45

### OC[C@@H]1CN[C@@H](SCC2CC2)NC1

conformer	shape	relative energy (kcal/mol)
1	H14-O1-C2-C3 43°; O1-C2-C3-C4 60°; N5-C6-S7-C8 -58°; C6-S7-C8-C9 -67°; S7-C8-C9-C10 162°; C2 on C3 axial; S7 on C6 axial; hydrogen bond O1-H···N12 2.03 Å	0.00
2	H14-O1-C2-C3 43°; O1-C2-C3-C4 60°; N5-C6-S7-C8 -58°; C6-S7-C8-C9 91°; S7-C8-C9-C10 151°; C2 on C3 axial; S7 on C6 axial; hydrogen bond O1-H···N12 2.03 Å	0.92
3	H14-O1-C2-C3 24°; O1-C2-C3-C4 65°; N5-C6-S7-C8 -90°; C6-S7-C8-C9 71°; S7-C8-C9-C10 -95°; C2 on C3 axial; S7 on C6 axial; hydrogen bond O1-H···N12 2.05 Å	3.70
4	H14-O1-C2-C3 -65°; O1-C2-C3-C4 -58°; N5-C6-S7-C8 -61°; C6-S7-C8-C9 -172°; S7-C8-C9-C10 -81°; C2 on C3 axial; S7 on C6 axial	3.98
5	H14-O1-C2-C3 -179°; O1-C2-C3-C4 -58°; N5-C6-S7-C8 -63°; C6-S7-C8-C9 173°; S7-C8-C9-C10 151°; C2 on C3 axial; S7 on C6 axial	4.01

### NC(=O)COc1cccc(S)c1

conformer	shape	relative energy (kcal/mol)
1	H13-N1-C2-O3 -173°; N1-C2-C4-O5 -24°; C2-C4-O5-C6 -77°; C4-O5-C6-C7 -174°; C9-C10-S11-H20 -176°	0.00
2	H13-N1-C2-O3 -174°; N1-C2-C4-O5 -21°; C2-C4-O5-C6 -78°; C4-O5-C6-C7 6°; C9-C10-S11-H20 1°	0.07
3	H13-N1-C2-O3 -173°; N1-C2-C4-O5 -20°; C2-C4-O5-C6 -78°; C4-O5-C6-C7 7°; C9-C10-S11-H20 -177°	0.11
4	H13-N1-C2-O3 0°; N1-C2-C4-O5 0°; C2-C4-O5-C6 179°; C4-O5-C6-C7 0°; C9-C10-S11-H20 -1°	0.12
5	H13-N1-C2-O3 179°; N1-C2-C4-O5 2°; C2-C4-O5-C6 -178°; C4-O5-C6-C7 -1°; C9-C10-S11-H20 -179°	0.21

### CC(C)(C)CNC(=O)CC(C)(C)C

conformer	shape	relative energy (kcal/mol)
1	C1-C2-C5-N6 -59°; C2-C5-N6-C7 -101°; C5-N6-C7-O8 2°; N6-C7-C9-C10 -96°; C7-C9-C10-C11 -176°	0.00
2	C1-C2-C5-N6 -179°; C2-C5-N6-C7 -106°; C5-N6-C7-O8 4°; N6-C7-C9-C10 -123°; C7-C9-C10-C11 52°	0.15
3	C1-C2-C5-N6 180°; C2-C5-N6-C7 -103°; C5-N6-C7-O8 2°; N6-C7-C9-C10 108°; C7-C9-C10-C11 -175°	0.19

### Fc1ccnnc1CCCc1ccccc1

conformer	shape	relative energy (kcal/mol)
1	N6-C7-C8-C9 -115°; C7-C8-C9-C10 55°; C8-C9-C10-C11 -78°; C9-C10-C11-C12 -62°	0.00
2	N6-C7-C8-C9 100°; C7-C8-C9-C10 -69°; C8-C9-C10-C11 -67°; C9-C10-C11-C12 97°	0.56
3	N6-C7-C8-C9 33°; C7-C8-C9-C10 61°; C8-C9-C10-C11 54°; C9-C10-C11-C12 -105°	1.15
4	N6-C7-C8-C9 -97°; C7-C8-C9-C10 179°; C8-C9-C10-C11 62°; C9-C10-C11-C12 -106°	1.24
5	N6-C7-C8-C9 -96°; C7-C8-C9-C10 180°; C8-C9-C10-C11 180°; C9-C10-C11-C12 -92°	1.49

### C=C(C)CNC(=O)COC

conformer	shape	relative energy (kcal/mol)
1	C1-C2-C4-N5 -122°; C2-C4-N5-C6 -102°; C4-N5-C6-O7 -2°; N5-C6-C8-O9 -3°; C6-C8-O9-C10 179°	0.00
2	C1-C2-C4-N5 4°; C2-C4-N5-C6 -106°; C4-N5-C6-O7 -3°; N5-C6-C8-O9 -4°; C6-C8-O9-C10 179°	0.35
3	C1-C2-C4-N5 -2°; C2-C4-N5-C6 100°; C4-N5-C6-O7 4°; N5-C6-C8-O9 1°; C6-C8-O9-C10 179°	0.37
4	C1-C2-C4-N5 -119°; C2-C4-N5-C6 -101°; C4-N5-C6-O7 -2°; N5-C6-C8-O9 -18°; C6-C8-O9-C10 -83°	0.52
5	C1-C2-C4-N5 3°; C2-C4-N5-C6 -123°; C4-N5-C6-O7 1°; N5-C6-C8-O9 -19°; C6-C8-O9-C10 -84°	1.05